# Geometry and vibrations (computed, isolated molecules, Å, at the energy minimum)

## N#Cc1ccc(COC(=O)/C=C\C(F)(F)F)cc1, C12H8F3NO2

Vibrational wavenumbers, cm⁻¹: 8, 31, 36, 49, 70, 85, 120, 146, 170, 209, 248, 272, 317, 354, 397, 407, 417, 447, 502, 519, 543, 548, 568, 607, 638, 656, 693, 707, 758, 776, 816, 833, 844, 856, 873, 895, 979, 993, 995, 1011, 1030, 1043, 1132, 1158, 1197, 1200, 1219, 1226, 1244, 1270, 1289, 1323, 1336, 1356, 1408, 1435, 1446, 1499, 1549, 1616, 1663, 1706, 1789, 2282, 3093, 3156, 3185, 3198, 3200, 3211, 3214, 3214
Zero-point energy: 4.915 eV
Entropy at 298.15 K (vibrations below 60 cm^-1 counted as 60): 538.3 J/(mol K)
Rotational constants (GHz): 0.660, 0.263, 0.220

26
N#Cc1ccc(COC(=O)/C=C\C(F)(F)F)cc1 C12H8F3NO2
C -0.631 -1.249 0.291
N -4.238 1.106 3.506
F 1.255 1.565 0.212
C -3.459 0.601 2.812
H -3.805 -0.044 0.253
O -0.080 -0.372 -2.746
C -0.310 -0.966 1.618
C -2.826 -0.305 0.627
H 0.671 -1.218 1.998
C 2.502 1.735 -0.233
C -1.891 -0.913 -0.199
H 1.005 -2.595 -0.054
H 2.049 0.950 -3.603
O 1.342 -0.902 -1.079
F 3.276 0.831 0.372
C 0.394 -1.885 -0.602
H -2.131 -1.115 -1.233
C 2.605 1.668 -1.730
F 2.908 2.941 0.184
H -0.989 -0.135 3.481
C -1.234 -0.356 2.452
C -2.496 -0.026 1.954
H -0.071 -2.370 -1.456
H 3.276 2.402 -2.151
C 0.943 -0.191 -2.137
C 1.934 0.845 -2.534

## C(=C/[C@H]1C[C@H]1c1cccs1)/Oc1ccccc1, C15H14OS

Vibrational wavenumbers, cm⁻¹: 15, 28, 31, 49, 52, 128, 146, 179, 229, 268, 292, 344, 406, 420, 465, 494, 504, 520, 555, 578, 622, 653, 685, 697, 704, 708, 760, 767, 783, 821, 834, 839, 845, 870, 884, 909, 912, 920, 941, 980, 989, 999, 1016, 1038, 1048, 1060, 1075, 1086, 1098, 1100, 1134, 1156, 1170, 1187, 1193, 1225, 1258, 1267, 1286, 1324, 1346, 1354, 1385, 1399, 1451, 1485, 1491, 1496, 1531, 1584, 1639, 1649, 1724, 3145, 3158, 3175, 3185, 3191, 3193, 3198, 3205, 3209, 3209, 3214, 3224, 3238, 3254
Zero-point energy: 6.749 eV
Entropy at 298.15 K (vibrations below 60 cm^-1 counted as 60): 517.9 J/(mol K)
Rotational constants (GHz): 1.228, 0.155, 0.151

31
C(=C/[C@H]1C[C@H]1c1cccs1)/Oc1ccccc1 C15H14OS
C -2.683 0.253 -1.150
O 0.602 -0.392 1.473
H 1.829 -0.426 -0.208
H -1.743 2.163 -1.748
H -2.124 -0.472 -5.796
C 3.682 0.169 4.195
C 2.617 -0.686 4.471
C 2.698 0.686 2.048
H -2.884 2.310 -0.333
S -2.214 -2.084 -2.585
H -2.562 1.257 -3.855
C -2.253 1.672 -0.932
C -0.138 0.229 -0.677
H -1.885 -2.912 -4.857
C 0.833 -0.180 0.137
C 1.650 -0.184 2.331
H -3.578 -0.059 -0.628
C -2.422 0.197 -3.703
H 2.580 -1.220 5.409
C -2.188 -0.736 -4.752
C -1.502 0.562 -0.240
C -2.060 -2.014 -4.289
H 0.096 0.293 -1.731
C 1.602 -0.867 3.543
H 4.530 1.525 2.766
H 2.713 1.239 1.121
H -1.688 0.440 0.817
C 3.714 0.851 2.986
H 0.774 -1.533 3.734
C -2.468 -0.383 -2.465
H 4.473 0.303 4.917

## C(=C/[C@H]1C[C@@H]1c1cccs1)/Oc1ccccc1, C15H14OS

Vibrational wavenumbers, cm⁻¹: 15, 21, 28, 42, 82, 111, 141, 148, 231, 286, 307, 316, 395, 420, 428, 495, 501, 518, 556, 582, 616, 622, 682, 703, 707, 714, 759, 768, 777, 832, 840, 847, 862, 880, 904, 910, 915, 931, 938, 971, 981, 999, 1016, 1042, 1059, 1062, 1066, 1096, 1099, 1112, 1120, 1168, 1171, 1187, 1201, 1227, 1257, 1263, 1282, 1319, 1324, 1354, 1383, 1398, 1452, 1485, 1491, 1500, 1530, 1584, 1639, 1649, 1722, 3142, 3148, 3169, 3185, 3189, 3192, 3196, 3204, 3208, 3209, 3214, 3224, 3238, 3253
Zero-point energy: 6.745 eV
Entropy at 298.15 K (vibrations below 60 cm^-1 counted as 60): 519.4 J/(mol K)
Rotational constants (GHz): 1.080, 0.157, 0.141

31
C(=C/[C@H]1C[C@@H]1c1cccs1)/Oc1ccccc1 C15H14OS
H 2.286 1.898 4.600
C 0.167 -1.097 3.381
H 0.238 -0.533 -1.027
C 0.474 1.721 -5.300
H 1.145 1.992 2.395
H -0.399 -1.944 3.023
C -1.647 -1.069 -0.110
H 0.708 -2.032 5.228
H 0.373 1.751 -1.962
C 0.804 -1.144 4.619
H -2.072 -0.711 1.945
C -0.742 -0.923 -1.259
C -1.396 -0.592 1.108
H -1.551 -2.690 -2.339
C 1.693 1.059 4.263
C 1.564 -0.072 5.066
H 2.056 -0.117 6.027
H 1.459 3.091 -3.958
H 0.769 2.067 -6.275
H -2.383 -0.381 -2.628
C 0.236 1.508 -3.005
C 0.295 0.044 2.597
H 0.116 -2.174 -2.881
O -0.276 0.161 1.356
C -0.537 0.458 -3.419
C -0.812 -1.905 -2.400
C 0.818 2.233 -4.082
C 1.060 1.122 3.030
C -1.307 -0.498 -2.596
H -2.590 -1.580 -0.255
S -0.548 0.355 -5.140

## C(=C\[C@H]1C[C@H]1c1cccs1)/Oc1ccccc1, C15H14OS

Vibrational wavenumbers, cm⁻¹: 18, 26, 32, 43, 76, 127, 155, 197, 223, 272, 285, 342, 390, 420, 454, 463, 498, 506, 518, 567, 620, 633, 661, 700, 705, 707, 758, 780, 807, 822, 832, 845, 848, 866, 881, 910, 917, 928, 960, 982, 991, 1000, 1019, 1042, 1057, 1068, 1076, 1092, 1097, 1124, 1127, 1147, 1170, 1181, 1196, 1222, 1244, 1268, 1297, 1319, 1346, 1355, 1387, 1394, 1418, 1486, 1488, 1496, 1528, 1584, 1639, 1645, 1715, 3145, 3157, 3168, 3183, 3184, 3191, 3201, 3205, 3206, 3210, 3212, 3224, 3238, 3252
Zero-point energy: 6.743 eV
Entropy at 298.15 K (vibrations below 60 cm^-1 counted as 60): 513.8 J/(mol K)
Rotational constants (GHz): 0.608, 0.341, 0.262

31
C(=C\[C@H]1C[C@H]1c1cccs1)/Oc1ccccc1 C15H14OS
H 0.588 2.365 1.864
S 2.613 1.168 -0.850
H -1.120 2.362 -2.572
H -1.272 2.807 0.483
C 0.648 -2.580 0.886
C 0.378 2.804 -1.000
C -0.847 2.087 -1.562
C 0.218 -2.027 -0.314
C 3.149 0.590 0.671
H -0.844 0.389 -0.178
H 4.017 -0.045 0.736
C -0.260 -3.191 1.747
C 1.314 1.894 1.219
C -1.606 -3.243 1.405
C 2.362 1.051 1.685
H 0.835 3.520 -1.670
H -1.644 -0.025 -3.119
H 2.526 0.808 2.723
C -1.133 -2.081 -0.638
C 1.319 2.060 -0.139
O -1.592 -1.589 -1.845
H 1.696 -2.530 1.146
H 0.913 -1.542 -0.985
H -3.092 -2.705 -0.072
C -2.050 -2.682 0.211
C -1.055 0.675 -1.201
C -0.997 3.146 -0.505
H 0.081 -3.621 2.677
H -2.316 -3.716 2.069
H -1.408 4.102 -0.790
C -1.421 -0.250 -2.086

## C(=C\[C@H]1C[C@@H]1c1cccs1)/Oc1ccccc1, C15H14OS

Vibrational wavenumbers, cm⁻¹: 17, 22, 35, 44, 77, 112, 163, 170, 229, 242, 287, 342, 360, 402, 421, 452, 503, 508, 542, 569, 602, 617, 625, 704, 707, 708, 759, 769, 814, 837, 839, 851, 868, 877, 904, 910, 914, 950, 951, 958, 981, 999, 1017, 1044, 1057, 1074, 1094, 1098, 1105, 1110, 1136, 1162, 1171, 1188, 1208, 1223, 1263, 1269, 1275, 1323, 1335, 1354, 1365, 1387, 1436, 1485, 1491, 1502, 1530, 1585, 1639, 1648, 1730, 3146, 3152, 3159, 3161, 3169, 3185, 3193, 3204, 3209, 3211, 3214, 3225, 3240, 3254
Zero-point energy: 6.737 eV
Entropy at 298.15 K (vibrations below 60 cm^-1 counted as 60): 521.2 J/(mol K)
Rotational constants (GHz): 1.023, 0.150, 0.134

31
C(=C\[C@H]1C[C@@H]1c1cccs1)/Oc1ccccc1 C15H14OS
C -2.094 1.756 3.902
H 0.208 0.025 1.917
H -5.063 0.319 3.261
H -0.248 -1.518 -1.887
H 0.723 1.859 3.490
C -0.678 2.035 1.777
C 1.023 0.987 0.148
C 0.524 -1.765 -2.601
H -0.639 -3.266 -3.587
C -4.079 0.755 3.250
H 3.254 -2.558 -5.221
C 2.724 -1.372 -3.525
H 3.656 -0.827 -3.485
H -3.723 1.248 5.317
S -3.216 0.904 1.777
O 2.031 -0.103 -1.677
C 0.385 0.996 1.473
C 1.355 -0.135 -0.484
C -3.362 1.246 4.301
C 1.281 -3.035 -4.514
H -1.380 2.200 4.580
H 1.232 1.937 -0.330
C 0.664 2.114 2.443
C 2.489 -2.341 -4.489
H 1.334 2.898 2.121
H 1.103 -3.791 -5.264
C 0.306 -2.742 -3.570
C -1.868 1.644 2.558
C 1.740 -1.091 -2.582
H 1.174 -1.124 -0.078
H -0.855 2.746 0.980

## N[C@H]1[C@H]2OCCCNC[C@@H]2C[C@H]1OC[C@@H]1CNc2ccccc2C1, C19H29N3O2

Vibrational wavenumbers, cm⁻¹: 20, 24, 31, 58, 70, 98, 114, 130, 160, 196, 198, 222, 237, 246, 262, 271, 284, 286, 325, 332, 345, 367, 388, 408, 430, 434, 444, 467, 489, 518, 534, 538, 550, 563, 611, 628, 659, 684, 720, 744, 749, 759, 762, 803, 834, 853, 858, 861, 873, 879, 896, 920, 932, 958, 960, 970, 974, 985, 998, 1009, 1019, 1038, 1054, 1056, 1066, 1077, 1089, 1108, 1124, 1128, 1134, 1138, 1151, 1170, 1173, 1177, 1189, 1199, 1203, 1205, 1231, 1237, 1242, 1246, 1272, 1276, 1280, 1292, 1296, 1300, 1312, 1314, 1322, 1341, 1343, 1351, 1357, 1367, 1372, 1382, 1384, 1390, 1394, 1398, 1407, 1412, 1418, 1432, 1449, 1470, 1473, 1485, 1486, 1490, 1496, 1510, 1515, 1517, 1523, 1529, 1541, 1633, 1636, 1659, 2914, 2961, 2976, 2979, 2980, 2999, 3008, 3026, 3027, 3046, 3055, 3061, 3066, 3067, 3068, 3074, 3082, 3090, 3096, 3107, 3128, 3163, 3166, 3190, 3207, 3502, 3570, 3589, 3612
Zero-point energy: 12.833 eV
Entropy at 298.15 K (vibrations below 60 cm^-1 counted as 60): 625.1 J/(mol K)
Rotational constants (GHz): 0.486, 0.120, 0.106

53
N[C@H]1[C@H]2OCCCNC[C@@H]2C[C@H]1OC[C@@H]1CNc2ccccc2C1 C19H29N3O2
C 0.063 -1.411 -0.434
H -3.636 1.319 -3.851
H 0.259 -2.479 4.486
C 0.933 -1.634 4.337
C -0.525 -0.000 -0.507
H -0.610 1.384 -4.167
H 0.635 0.023 -3.234
H 2.033 4.198 2.784
C 2.239 2.061 2.744
H -0.689 1.972 5.237
H 3.056 2.075 2.034
H -1.610 2.742 -3.652
H 2.062 -2.572 2.780
H -3.014 -0.983 -3.705
C 0.615 3.217 4.075
H -1.329 0.159 0.220
H 0.828 -2.622 -2.071
N 0.546 0.979 -0.423
H -0.766 -2.127 -0.339
H -0.314 -0.358 5.419
O 0.984 -1.625 0.611
C 1.667 3.255 3.163
H -3.339 -0.707 -5.400
H -0.201 -0.685 2.024
C -2.712 1.059 -4.371
H -1.369 -1.532 -5.748
C 1.792 0.827 3.215
H -1.237 -2.369 -3.398
N 0.174 -0.413 4.542
H 3.343 -0.635 3.381
C -1.525 1.657 -3.639
H 0.233 -2.148 -4.348
C -0.598 -1.613 -3.886
H -2.739 1.547 -5.348
C -2.651 -0.454 -4.592
H 1.759 -1.733 5.052
H 2.778 -0.373 1.739
H 1.782 -1.194 -1.663
C 2.451 -0.457 2.775
H -2.000 -0.618 -1.913
H 0.905 1.030 0.522
H 0.173 1.888 -0.663
C 0.720 0.799 4.120
C -1.090 -0.004 -1.925
C 0.143 2.002 4.544
N -1.311 -0.919 -4.951
O -1.424 1.328 -2.264
C 0.770 -1.574 -1.774
C -0.025 -0.720 -2.789
C 0.391 -1.596 1.893
H -0.283 -2.453 2.019
C 1.504 -1.645 2.925
H 0.156 4.134 4.415